Isomers of C11H19F3N2O2, computed (gas phase, 298.15 K, from a machine-learned potential, ±1.2 kJ/mol):

isomer	ΔH relative to the lowest isomer listed (kJ/mol)
N[C@H]1CCCCC[C@]2(OC(F)(F)F)OCNC[C@H]12	13.9
N[C@H]1CCCCC[C@@]2(OC(F)(F)F)OCNC[C@@H]12	10.4
N[C@H]1CCCCC[C@@]2(OC(F)(F)F)OCNC[C@H]12	2.9
N[C@H]1CCCCC[C@]2(OC(F)(F)F)OCNC[C@@H]12	0.0